## Conformers, calculated (gas phase, atoms numbered as in the SMILES, hydrogens last, ±0.004 eV)

### CC(=O)C/C=C/C(=O)Cc1ccc(C)cc1

conformer: shape, energy above the lowest (eV)
1: C1-C2-C4-C5 -168°; C2-C4-C5-C6 135°; C5-C6-C7-O8 -176°; C6-C7-C9-C10 -77°; C7-C9-C10-C11 -53°, 0.000
2: C1-C2-C4-C5 160°; C2-C4-C5-C6 -138°; C5-C6-C7-O8 173°; C6-C7-C9-C10 -79°; C7-C9-C10-C11 112°, 0.006
3: C1-C2-C4-C5 -82°; C2-C4-C5-C6 109°; C5-C6-C7-O8 -5°; C6-C7-C9-C10 -61°; C7-C9-C10-C11 -62°, 0.029
4: C1-C2-C4-C5 -78°; C2-C4-C5-C6 110°; C5-C6-C7-O8 -4°; C6-C7-C9-C10 -59°; C7-C9-C10-C11 112°, 0.031
5: C1-C2-C4-C5 176°; C2-C4-C5-C6 -124°; C5-C6-C7-O8 11°; C6-C7-C9-C10 -65°; C7-C9-C10-C11 -62°, 0.049

### CC(=O)C/C=C\C(=O)Cc1ccc(C)cc1

1: C1-C2-C4-C5 158°; C2-C4-C5-C6 -60°; C5-C6-C7-O8 -10°; C6-C7-C9-C10 -57°; C7-C9-C10-C11 137°, 0.000
2: C1-C2-C4-C5 -179°; C2-C4-C5-C6 -178°; C5-C6-C7-O8 -1°; C6-C7-C9-C10 -67°; C7-C9-C10-C11 -63°, 0.007
3: C1-C2-C4-C5 -174°; C2-C4-C5-C6 172°; C5-C6-C7-O8 6°; C6-C7-C9-C10 69°; C7-C9-C10-C11 -114°, 0.009
4: C1-C2-C4-C5 -156°; C2-C4-C5-C6 71°; C5-C6-C7-O8 -4°; C6-C7-C9-C10 -67°; C7-C9-C10-C11 -62°, 0.017

### CC(=O)C/C=C/C(=O)Cc1ccco1

1: C1-C2-C4-C5 78°; C2-C4-C5-C6 -116°; C5-C6-C7-O8 171°; C6-C7-C9-C10 -64°; C7-C9-C10-C11 -68°, 0.000
2: C1-C2-C4-C5 -167°; C2-C4-C5-C6 131°; C5-C6-C7-O8 -176°; C6-C7-C9-C10 69°; C7-C9-C10-C11 73°, 0.006
3: C1-C2-C4-C5 -173°; C2-C4-C5-C6 126°; C5-C6-C7-O8 177°; C6-C7-C9-C10 -75°; C7-C9-C10-C11 -71°, 0.006
4: C1-C2-C4-C5 -83°; C2-C4-C5-C6 110°; C5-C6-C7-O8 -4°; C6-C7-C9-C10 -55°; C7-C9-C10-C11 -83°, 0.028

### CC(=O)C/C=C\C(=O)Cc1ccco1

1: C1-C2-C4-C5 174°; C2-C4-C5-C6 -175°; C5-C6-C7-O8 -4°; C6-C7-C9-C10 -48°; C7-C9-C10-C11 119°, 0.000
2: C1-C2-C4-C5 -176°; C2-C4-C5-C6 -180°; C5-C6-C7-O8 0°; C6-C7-C9-C10 58°; C7-C9-C10-C11 87°, 0.004
3: C1-C2-C4-C5 -180°; C2-C4-C5-C6 -176°; C5-C6-C7-O8 -4°; C6-C7-C9-C10 -56°; C7-C9-C10-C11 -79°, 0.006
4: C1-C2-C4-C5 -84°; C2-C4-C5-C6 100°; C5-C6-C7-O8 -6°; C6-C7-C9-C10 55°; C7-C9-C10-C11 -120°, 0.023
5: C1-C2-C4-C5 -89°; C2-C4-C5-C6 107°; C5-C6-C7-O8 -20°; C6-C7-C9-C10 -58°; C7-C9-C10-C11 -83°, 0.032

### CC(=O)CCC(=O)/C=C/C(F)(F)F

1: C1-C2-C4-C5 -158°; C2-C4-C5-C6 67°; C4-C5-C6-O7 5°; C5-C6-C8-C9 -179°; C8-C9-C10-F11 0°, 0.000
2: C1-C2-C4-C5 -160°; C2-C4-C5-C6 67°; C4-C5-C6-O7 8°; C5-C6-C8-C9 178°; C8-C9-C10-F11 -120°, 0.000
3: C1-C2-C4-C5 -161°; C2-C4-C5-C6 67°; C4-C5-C6-O7 8°; C5-C6-C8-C9 0°; C8-C9-C10-F11 0°, 0.010
4: C1-C2-C4-C5 -180°; C2-C4-C5-C6 -179°; C4-C5-C6-O7 0°; C5-C6-C8-C9 180°; C8-C9-C10-F11 -120°, 0.046

### CC(=O)CCC(=O)/C=C/CC(=O)O

1: C1-C2-C4-C5 152°; C2-C4-C5-C6 -67°; C4-C5-C6-O7 -3°; C5-C6-C8-C9 -2°; C8-C9-C10-C11 -130°, 0.000
2: C1-C2-C4-C5 153°; C2-C4-C5-C6 -67°; C4-C5-C6-O7 -2°; C5-C6-C8-C9 1°; C8-C9-C10-C11 137°, 0.015
3: C1-C2-C4-C5 -154°; C2-C4-C5-C6 67°; C4-C5-C6-O7 5°; C5-C6-C8-C9 1°; C8-C9-C10-C11 -119°, 0.039
4: C1-C2-C4-C5 -177°; C2-C4-C5-C6 -175°; C4-C5-C6-O7 3°; C5-C6-C8-C9 1°; C8-C9-C10-C11 -128°, 0.056
5: C1-C2-C4-C5 179°; C2-C4-C5-C6 -178°; C4-C5-C6-O7 1°; C5-C6-C8-C9 -173°; C8-C9-C10-C11 -128°, 0.088